Geometry, computed (gas phase, Å, at the energy minimum):

28
C10H16P2
C 1.426 -2.468 3.029
H -2.499 -0.546 -1.873
C 0.071 1.640 -1.831
H -2.397 -0.112 0.546
H 0.780 -0.948 -0.377
H 2.278 -1.265 0.527
C -0.947 0.508 -3.843
H 1.451 -3.508 2.703
H 0.769 2.135 -2.493
C -1.758 0.141 -1.485
C -0.755 1.261 0.414
H 1.247 -2.612 -0.003
C -1.705 0.389 -0.118
H -1.700 1.146 -4.308
H 1.750 0.813 1.876
P 0.684 0.463 2.741
C 1.248 -1.587 0.370
H -1.575 1.213 2.393
H 0.876 2.568 -0.075
H -0.421 2.508 2.128
P 0.273 -1.537 1.933
C -0.870 0.759 -2.364
H 2.441 -2.070 3.007
H -1.217 -0.526 -4.052
C -0.640 1.465 1.893
H 0.006 0.717 -4.326
H 1.058 -2.438 4.052
C 0.128 1.888 -0.465

Structure: Cc1ccc(C[P@@H]P(C)C)cc1

36
C12H21NOS
H -4.432 1.698 1.431
O 3.665 -0.022 -0.904
C 2.566 0.204 -1.767
H 2.542 -0.569 -2.546
H -2.186 -1.958 -0.367
H -3.812 -0.583 1.259
H -3.051 1.875 2.513
C 1.246 1.425 -0.082
C -1.588 1.505 -0.057
H 1.312 2.321 -0.703
H 4.474 -1.390 0.331
H 1.139 -1.882 -1.195
C -2.256 0.125 -0.098
H 2.324 -0.776 1.375
S -0.133 1.640 1.064
H -0.245 -0.981 1.338
H -2.260 -0.255 2.028
H 0.443 0.333 -1.741
H 2.134 1.414 0.549
C 1.093 -1.178 -0.352
H -3.034 0.232 -0.861
C -0.222 -1.479 0.371
C -1.471 -1.137 -0.453
C 1.240 0.206 -1.003
C -3.356 1.552 1.515
H 3.624 -2.075 -1.066
H -0.219 -2.553 0.575
H -1.264 1.856 -1.038
C 2.311 -1.458 0.522
H -1.202 -1.102 -1.513
H 2.748 1.168 -2.240
N -2.675 2.315 0.449
C 3.586 -1.298 -0.290
H -2.347 3.214 0.773
C -2.956 0.089 1.263
H 2.262 -2.474 0.920

Structure: C1C[C@@H]2CC[C@@H]3CCOC[C@@H]3CS[C@@H]2N1

36
C12H21NOS
H 0.274 -0.500 2.861
N -0.643 -2.037 -2.653
H -1.389 -2.218 2.008
H 1.144 1.900 2.691
H 0.635 -1.984 -0.946
H -0.002 -1.831 -4.649
H -1.650 2.735 1.791
H -0.588 0.652 -1.624
H 0.752 2.848 1.254
C -0.740 -1.623 1.364
H 1.612 1.537 -1.312
H -0.772 3.366 3.196
C 1.487 0.476 -1.077
S -1.598 -1.552 -0.233
H 2.331 0.796 0.871
H -0.570 0.972 0.365
H 0.167 -2.208 1.217
C -1.692 0.289 2.686
C -0.433 -0.288 2.050
H -2.437 0.481 1.902
C -0.911 2.490 2.566
H 1.429 0.281 -3.646
H 2.366 -0.032 -1.484
H 1.628 -0.778 0.657
C 0.244 -0.023 -1.816
H -0.314 0.418 -3.878
C 0.185 0.764 1.129
C 0.344 -1.616 -3.640
H -2.120 -0.412 3.402
O -1.429 1.476 3.408
H -0.742 -3.039 -2.575
C 0.464 -0.124 -3.344
H 1.315 -2.109 -3.494
C -0.206 -1.442 -1.403
C 0.389 2.056 1.915
C 1.470 0.280 0.441

Structure: C1C[C@@H]2CC[C@@H]3CCOC[C@H]3CS[C@H]2N1